Calculated proton affinities (gas phase, 298.15 K, machine-learned potential, ±0.6 kcal/mol)

O=C(CC(F)F)ON=Cc1ccc(F)cc1

ion formed	atom	proton affinity (kcal/mol)
O=C(CC(F)F)O[NH+]=Cc1ccc(F)cc1	N	209.2
[OH+]=C(CC(F)F)ON=Cc1ccc(F)cc1	O	202.8
O=C(CC(F)F)[OH+]N=Cc1ccc(F)cc1	O	179.7

O=C(CC1CCC1)ON=CO

ion formed	atom	proton affinity (kcal/mol)
O=C(CC1CCC1)O[NH+]=CO	N	207.3
OC=NOC(=[OH+])CC1CCC1	O	205.7

O=C(CC1CCC1)ON=Cc1ccc(F)cc1

ion formed	atom	proton affinity (kcal/mol)
O=C(CC1CCC1)O[NH+]=Cc1ccc(F)cc1	N	215.4
[OH+]=C(CC1CCC1)ON=Cc1ccc(F)cc1	O	211.5

O=C(CC1CO1)ON=CBr

ion formed	atom	proton affinity (kcal/mol)
[OH+]=C(CC1CO1)ON=CBr	O	204.7
O=C(CC1CO1)O[NH+]=CBr	N	200.5

O=C(CC1CO1)ON=CC(F)F

ion formed	atom	proton affinity (kcal/mol)
[OH+]=C(CC1CO1)ON=CC(F)F	O	202.3
O=C(CC1CO1)O[NH+]=CC(F)F	N	198.2

O=C(CCCl)ON=COc1ccccc1

ion formed	atom	proton affinity (kcal/mol)
O=C(CCCl)O[NH+]=COc1ccccc1	N	214.5
[OH+]=C(CCCl)ON=COc1ccccc1	O	208.3
O=C(CCCl)[OH+]N=COc1ccccc1	O	185.1